Enthalpies of isomers (computed, gas phase, 298.15 K, ±0.3 kcal/mol):

C4H11NO2

| isomer | ΔH relative to the lowest isomer listed (kcal/mol) |
| --- | --- |
| C[N+](C)([O-])CCO | 52.7 |
| COC[C@H](O)CN | 12.1 |
| CN(C)[C@H](O)CO | 10.3 |
| NC[C@H](O)CCO | 0.0 |

C14H20N6O2

| isomer | ΔH relative to the lowest isomer listed (kcal/mol) |
| --- | --- |
| CC[C@H]1Nc2onnc2[C@H]([C@H](C)c2ccnnn2)C[C@H]1OC | 0.9 |
| CC[C@H]1Nc2onnc2[C@@H]([C@H](C)c2ccnnn2)C[C@H]1OC | 0.8 |
| CC[C@H]1Nc2onnc2[C@H]([C@@H](C)c2ccnnn2)C[C@@H]1OC | 0.5 |
| CC[C@H]1Nc2onnc2[C@H]([C@@H](C)c2ccnnn2)C[C@H]1OC | 0.0 |